## Computed conformers (isolated molecules, atoms numbered as in the SMILES, hydrogens last, machine-learned potential, ±0.1 kcal/mol)

### CC(=O)C/C=C/[C@@H]1C[C@@H]1c1ccc(N)cc1

| conformer | shape | ΔE (kcal/mol) |
| --- | --- | --- |
| 1 | C1-C2-C4-C5 89°; C2-C4-C5-C6 -106°; C5-C6-C7-C8 -7°; C8-C9-C10-C11 7°; C12-C13-N14-H30 26° | 0.00 |
| 2 | C1-C2-C4-C5 -84°; C2-C4-C5-C6 107°; C5-C6-C7-C8 -153°; C8-C9-C10-C11 34°; C12-C13-N14-H30 26° | 0.60 |
| 3 | C1-C2-C4-C5 -177°; C2-C4-C5-C6 120°; C5-C6-C7-C8 -153°; C8-C9-C10-C11 -137°; C12-C13-N14-H30 -28° | 1.56 |
| 4 | C1-C2-C4-C5 168°; C2-C4-C5-C6 -127°; C5-C6-C7-C8 -147°; C8-C9-C10-C11 -143°; C12-C13-N14-H30 27° | 1.88 |
| 5 | C1-C2-C4-C5 -84°; C2-C4-C5-C6 116°; C5-C6-C7-C8 -13°; C8-C9-C10-C11 30°; C12-C13-N14-H30 -27° | 2.90 |

### CC(=O)C/C=C\[C@@H]1C[C@@H]1c1ccc(N)cc1

| conformer | shape | ΔE (kcal/mol) |
| --- | --- | --- |
| 1 | C1-C2-C4-C5 159°; C2-C4-C5-C6 -131°; C5-C6-C7-C8 134°; C8-C9-C10-C11 -35°; C12-C13-N14-H30 154° | 0.00 |
| 2 | C1-C2-C4-C5 76°; C2-C4-C5-C6 -101°; C5-C6-C7-C8 -149°; C8-C9-C10-C11 -151°; C12-C13-N14-H30 -157° | 0.41 |
| 3 | C1-C2-C4-C5 -165°; C2-C4-C5-C6 -79°; C5-C6-C7-C8 -157°; C8-C9-C10-C11 42°; C12-C13-N14-H30 -28° | 0.89 |
| 4 | C1-C2-C4-C5 49°; C2-C4-C5-C6 97°; C5-C6-C7-C8 -28°; C8-C9-C10-C11 27°; C12-C13-N14-H30 154° | 0.99 |

### CC(=O)C/C=C\[C@@H]1C[C@H]1c1ccc(N)cc1

| conformer | shape | ΔE (kcal/mol) |
| --- | --- | --- |
| 1 | C1-C2-C4-C5 -78°; C2-C4-C5-C6 102°; C5-C6-C7-C8 -149°; C8-C9-C10-C11 28°; C12-C13-N14-H30 -156° | 0.00 |
| 2 | C1-C2-C4-C5 -167°; C2-C4-C5-C6 64°; C5-C6-C7-C8 139°; C8-C9-C10-C11 36°; C12-C13-N14-H30 -156° | 0.51 |
| 3 | C1-C2-C4-C5 164°; C2-C4-C5-C6 -77°; C5-C6-C7-C8 -171°; C8-C9-C10-C11 157°; C12-C13-N14-H30 27° | 0.65 |
| 4 | C1-C2-C4-C5 74°; C2-C4-C5-C6 83°; C5-C6-C7-C8 164°; C8-C9-C10-C11 -92°; C12-C13-N14-H30 157° | 1.43 |
| 5 | C1-C2-C4-C5 64°; C2-C4-C5-C6 87°; C5-C6-C7-C8 152°; C8-C9-C10-C11 -81°; C12-C13-N14-H30 -29° | 1.68 |

### CC(=O)N[C@@H]1C[C@H]1/C=C/B(O)O

| conformer | shape | ΔE (kcal/mol) |
| --- | --- | --- |
| 1 | C1-C2-N4-C5 177°; C2-N4-C5-C6 139°; C6-C7-C8-C9 -16°; C8-C9-B10-O11 -5°; C9-B10-O11-H23 -2° | 0.00 |
| 2 | C1-C2-N4-C5 177°; C2-N4-C5-C6 141°; C6-C7-C8-C9 -10°; C8-C9-B10-O11 1°; C9-B10-O11-H23 -180° | 0.57 |
| 3 | C1-C2-N4-C5 -10°; C2-N4-C5-C6 150°; C6-C7-C8-C9 25°; C8-C9-B10-O11 0°; C9-B10-O11-H23 180° | 0.85 |

### CC(=O)N[C@@H]1C[C@H]1/C=C\B(O)O

| conformer | shape | ΔE (kcal/mol) |
| --- | --- | --- |
| 1 | C1-C2-N4-C5 -177°; C2-N4-C5-C6 -74°; C6-C7-C8-C9 -149°; C8-C9-B10-O11 -6°; C9-B10-O11-H23 179° | 0.00 |
| 2 | C1-C2-N4-C5 -177°; C2-N4-C5-C6 -74°; C6-C7-C8-C9 -148°; C8-C9-B10-O11 -4°; C9-B10-O11-H23 179° | 2.96 |
| 3 | C1-C2-N4-C5 -177°; C2-N4-C5-C6 -73°; C6-C7-C8-C9 -150°; C8-C9-B10-O11 -46°; C9-B10-O11-H23 -6° | 3.78 |